Conformers of NC(=O)c1cccc(C(N)=O)n1, computed (gas phase, atoms numbered as in the SMILES, hydrogens last, ±0.1 kcal/mol):

conformer	shape	ΔE (kcal/mol)
1	H13-N1-C2-O3 -2°; N1-C2-C4-C5 180°; C7-C8-C9-N10 -180°; C8-C9-N10-H18 0°	0.00
2	H13-N1-C2-O3 179°; N1-C2-C4-C5 178°; C7-C8-C9-N10 30°; C8-C9-N10-H18 172°	6.03